Tautomeric equilibria (computed, isolated molecules, 298.15 K, from a machine-learned potential, ±0.02 eV):

tautomer A: tautomer B | ΔH (A to B) (eV) | ΔG (A to B) (eV) | B at equilibrium (%)
- CC(=O)NC=CC1CC1c1ccccc1: CC(O)=NC=CC1CC1c1ccccc1 | 0.568 | 0.631 | <1
- CC(=O)NC=CC1CC1c1ccccc1: CC(=O)N=CCC1CC1c1ccccc1 | 0.381 | 0.390 | <1
- CC(=O)NC=CC1CC1c1ccccc1: C=C(O)NC=CC1CC1c1ccccc1 | 1.154 | 1.174 | <1
- CC(=O)NC=CC1CC1c1ccccc1: C=C(O)N=CCC1CC1c1ccccc1 | 1.044 | 1.077 | <1
- CC(=O)OC=CC1CC1C(=O)O: CC(=O)OC=CC1CC1=C(O)O | 1.696 | 1.659 | <1
- CC(=O)OC=CC1CC1C(=O)O: C=C(O)OC=CC1CC1C(=O)O | 1.168 | 1.190 | <1
- CC(=O)OC=CC1CC1C(=O)O: C=C(O)OC=CC1CC1=C(O)O | 2.795 | 2.785 | <1
- CC(=O)OC=CC1CC1[N+](=O)[O-]: C=C(O)OC=CC1CC1=[N+]([O-])O | 2.219 | 2.254 | <1
- CC(=O)OC=CC1CC1[N+](=O)[O-]: CC(=O)OC=CC1CC1=[N+]([O-])O | 1.273 | 1.235 | <1
- CC(=O)OC=CC1CC1[N+](=O)[O-]: C=C(O)OC=CC1CC1[N+](=O)[O-] | 1.148 | 1.155 | <1
- CC=CC1CC1[N+](=O)[O-]: CC=CC1CC1=[N+]([O-])O | 1.256 | 1.232 | <1
- COC1CC1C=CN: COC1CC1CC=N | -0.001 | -0.008 | 58
- COc1ccc(C2CC2C=CN)cc1: COc1ccc(C2CC2CC=N)cc1 | 0.006 | -0.004 | 53
- C[Si](C)(C)C=CC1CC1CC(=O)O: C[Si](C)(C)C=CC1CC1C=C(O)O | 0.958 | 0.939 | <1
- NC(=O)C1CC1C=COC(F)(F)F: N=C(O)C1CC1C=COC(F)(F)F | 0.641 | 0.635 | <1
- NC(=O)C1CC1C=COC(F)(F)F: NC(O)=C1CC1C=COC(F)(F)F | 1.509 | 1.491 | <1